# Molecules in contact, calculated (isolated molecules, best geometry found, against the relaxed molecules far apart, ±0.1 kcal/mol)

pair: interaction energy (kcal/mol)
CCCP(C)C with ethylene, C=C: -2.1
propyne, C#CC with formaldehyde, C=O: -3.2
C[C@@H](F)CN with benzonitrile, N#Cc1ccccc1: -4.0
C[C@@H](O)[C@@H](N)O with fluoroform, FC(F)F: -4.0
CC(=O)/C=C/[SiH3] with fluoroform, FC(F)F: -4.4
OC[C@@H](S)Cl with fluorobenzene, Fc1ccccc1: -4.6
ammonia, N with hydrazine, NN: -5.3
CSCCCl with benzonitrile, N#Cc1ccccc1: -5.4
COC(=S)CCl with fluorobenzene, Fc1ccccc1: -5.5
NC(=O)NO with chlorobenzene, Clc1ccccc1: -6.2
methylammonium, C[NH3+] with isobutane, CC(C)C: -8.0
C#CCC(=O)S with OC=O: -9.5